**Bonds broken and formed (calculated, isolated molecules, 298.15 K, bond dissociation enthalpies in kcal/mol, ±0.5 kcal/mol)**

CC(=O)NC=CC=N + methane (C) → CC=N + C=CNC(C)=O
Broken: C-C in CC(=O)NC=CC=N 110.6, C-H in methane (C) 104.7
Formed: C-C in CC=N 89.3, C-H in C=CNC(C)=O 112.6
ΔH = 215.3 - 201.9 = 13.4 kcal/mol

N#CC=CCC(F)(F)F + water (O) → N#CO + C=CCC(F)(F)F
Broken: C-C in N#CC=CCC(F)(F)F 132.0, O-H in water (O) 118.6
Formed: C-O in N#CO 117.6, C-H in C=CCC(F)(F)F 111.6
ΔH = 250.6 - 229.2 = 21.4 kcal/mol